**Interaction energies, computed (isolated molecules, molecules kept rigid in the shapes that they have in contact, zero with the same shapes far apart, ±0.1 kcal/mol)**

**CC(=O)OCP and hydrogen chloride (Cl), O···Cl**

distance (Å): interaction energy (kcal/mol)
- 2.72: -2.4
- 2.92: -6.2
- 3.12: -7.0
- 3.32: -6.6
- 3.52: -5.7
- 3.82: -4.3
- 4.12: -3.1
- 4.62: -1.8
- 5.12: -1.1
- 6.12: -0.5
- 7.12: -0.2
- 9.12: -0.1

**C1CN=NC1 and methyl formate (COC=O), C···O**

- 2.80: -3.4
- 3.00: -5.4
- 3.20: -5.9
- 3.40: -5.6
- 3.60: -5.0
- 3.90: -4.1
- 4.20: -3.2
- 4.70: -2.1
- 5.20: -1.5
- 6.20: -0.7
- 7.20: -0.4
- 9.20: -0.2

**indole (c1ccc2[nH]ccc2c1) and glyoxal (O=CC=O), C···C**

- 2.60: -3.7
- 2.80: -6.8
- 3.00: -7.4
- 3.20: -7.1
- 3.40: -6.2
- 3.70: -4.9
- 4.00: -3.7
- 4.50: -2.3
- 5.00: -1.4
- 6.00: -0.6
- 7.00: -0.3
- 9.00: -0.1

**O=C[C@@H]1CS1 and hydrogen fluoride (F), O···H**

- 1.30: -1.3
- 1.50: -8.4
- 1.70: -9.8
- 1.90: -9.1
- 2.10: -7.7
- 2.40: -5.7
- 2.70: -4.0
- 3.20: -2.3
- 3.70: -1.3
- 4.70: -0.5
- 5.70: -0.2
- 7.70: -0.1

**cyanide ([C-]#N) and c1cnc[nH]1, N···H**

- 1.30: -16.3
- 1.50: -25.6
- 1.70: -27.6
- 1.90: -26.5
- 2.10: -24.2
- 2.40: -20.3
- 2.70: -16.9
- 3.20: -12.6
- 3.70: -9.7
- 4.70: -6.3
- 5.70: -4.4
- 7.70: -2.6

**C#CF and fluoromethane (CF), C···C**

- 3.22: -0.8
- 3.42: -2.1
- 3.62: -2.4
- 3.82: -2.3
- 4.02: -1.9
- 4.32: -1.5
- 4.62: -1.1
- 5.12: -0.7
- 5.62: -0.5
- 6.62: -0.2
- 7.62: -0.1
- 9.62: -0.1